Reaction energies (computed, gas phase, 298.15 K, ±0.6 kcal/mol)

reaction: type, reaction enthalpy (kcal/mol)
CC#Cc1ccon1 + ClCl = CC#Cc1nocc1Cl + Cl: chlorination of the aromatic ring, -24.2
CC#Cc1ccon1 + ClCl = CC#Cc1cc(Cl)on1 + Cl: chlorination of the aromatic ring, -25.8
CC#Cc1ccon1 + [H][H] = CC=Cc1ccon1: hydrogenation of the C#C bond to C=C, -42.3
C#CC(=O)CC=O + NO = C#CC(CC=O)=NO + O: oxime formation, -14.0
C#CC(=O)CC=O + [H][H] = C#CC(=O)CCO: hydrogenation of the C=O bond, -21.6
C#CC(=O)CC=O + O = C#CC(O)(O)CC=O: hydration of the carbonyl group, -7.1
C#CC(=O)CC=O + C#N = C#CC(=O)CC(O)C#N: addition of hydrogen cyanide to the carbonyl group, -16.0